**Computed electron affinities of radicals (gas phase, 298.15 K, from a machine-learned potential, ±0.02 eV)**

radical	anion	electron affinity (eV)
CC(C)(C)CC=CC(=O)[CH]N	CC(C)(C)CC=CC(=O)[CH-]N	1.330
CC(C)(C)CC=CC(=O)C[NH]	CC(C)(C)CC=CC(=O)C[NH-]	1.446
CC(C)(C)CC=CC(=O)[CH]O	CC(C)(C)CC=CC(=O)[CH-]O	1.712
CC(C)(C)CC=CC(=O)[CH]S	CC(C)(C)CC=CC(=O)[CH-]S	1.929
CC(C)[CH]C(=O)C=CCC(C)(C)C	CC(C)[CH-]C(=O)C=CCC(C)(C)C	1.958
CC(C)[CH]C(=O)C=CCBr	CC(C)[CH-]C(=O)C=CCBr	2.304
CC(C)(C)CC=CC(=O)C[O]	CC(C)(C)CC=CC(=O)C[O-]	2.397
CC(C)(C)CC=CC(=O)C[S]	CC(C)(C)CC=CC(=O)C[S-]	2.571